Electron affinities of radicals, calculated (gas phase, 298.15 K, ±0.019 eV)

radical: anion; electron affinity (eV)
CC(C)(C)C([O])=O: CC(C)(C)C(=O)[O-]; 3.372